Calculated bond dissociation enthalpy by substituent (isolated molecules, 298.15 K, ±0.02 eV)

| substituent | molecule | product | bond dissociation enthalpy (eV) |
| --- | --- | --- | --- |
| cyclobutyl | CC(=O)OCO[SiH2]C1CCC1 | [CH2]OC(C)=O + [O][SiH2]C1CCC1 | 4.345 |
| 2-hydroxyethyl | CC(=O)OCO[SiH2]CCO | [CH2]OC(C)=O + [O][SiH2]CCO | 4.353 |
| H | CC(=O)OCO[SiH3] | [CH2]OC(C)=O + [O][SiH3] | 4.361 |
| chloromethyl | CC(=O)OCO[SiH2]CCl | [CH2]OC(C)=O + [O][SiH2]CCl | 4.399 |
| 4-methylphenyl | CC(=O)OCO[SiH2]c1ccc(C)cc1 | [CH2]OC(C)=O + Cc1ccc([SiH2][O])cc1 | 4.403 |

| substituent | molecule | product | bond dissociation enthalpy (eV) |
| --- | --- | --- | --- |
| acetamido | CCc1cc2cccc(NC(C)=O)c2[nH]1 | CCc1cc2cc[c]c(NC(C)=O)c2[nH]1 + [H] | 4.914 |
| chloro | CCc1cc2cccc(Cl)c2[nH]1 | CCc1cc2cc[c]c(Cl)c2[nH]1 + [H] | 4.974 |
| acetoxy | CCc1cc2cccc(OC(C)=O)c2[nH]1 | CCc1cc2cc[c]c(OC(C)=O)c2[nH]1 + [H] | 4.977 |
| hydroxymethyl | CCc1cc2cccc(CO)c2[nH]1 | CCc1cc2cc[c]c(CO)c2[nH]1 + [H] | 4.903 |
| methyl | CCc1cc2cccc(C)c2[nH]1 | CCc1cc2cc[c]c(C)c2[nH]1 + [H] | 4.897 |

| substituent | molecule | product | bond dissociation enthalpy (eV) |
| --- | --- | --- | --- |
| dimethylamino | CN(C)CC(=N)C(N)=O | CN(C)CC(=[N])C(N)=O + [H] | 4.022 |
| cyclobutyl | N=C(CC1CCC1)C(N)=O | [N]=C(CC1CCC1)C(N)=O + [H] | 3.967 |
| methyl | CCC(=N)C(N)=O | CCC(=[N])C(N)=O + [H] | 3.998 |
| H | CC(=N)C(N)=O | CC(=[N])C(N)=O + [H] | 3.983 |
| carbamoyl | N=C(CC(N)=O)C(N)=O | [N]=C(CC(N)=O)C(N)=O + [H] | 4.070 |